**Calculated effects of one substituent (isolated molecules, 298.15 K, machine-learned potential, ±0.5 kcal/mol)**

Bond dissociation enthalpy

| substituent | molecule | product | bond dissociation enthalpy (kcal/mol) |
| --- | --- | --- | --- |
| ethyl | CCCC(C)CO | CCCC(C)[CH]O + [H] | 95.2 |
| cyclopropyl | CC(CO)CC1CC1 | CC([CH]O)CC1CC1 + [H] | 95.6 |
| dimethylamino | CC(CO)CN(C)C | CC([CH]O)CN(C)C + [H] | 93.2 |
| acetamido | CC(=O)NCC(C)CO | CC(=O)NCC(C)[CH]O + [H] | 95.5 |
| methylsulfonyl | CC(CO)CS(C)(=O)=O | CC([CH]O)CS(C)(=O)=O + [H] | 95.2 |
| ethynyl | C#CCC(C)CO | C#CCC(C)[CH]O + [H] | 95.1 |
| methyl | CCC(C)CO | CCC(C)[CH]O + [H] | 95.2 |
| mercapto | CC(CO)CS | CC([CH]O)CS + [H] | 93.8 |

Oxime formation with NO

| substituent | molecule | product | reaction enthalpy (kcal/mol) |
| --- | --- | --- | --- |
| cyano | CC(=O)c1cccc(C#N)c1 | CC(=NO)c1cccc(C#N)c1 + O | -10.7 |
| methylthio | CSc1cccc(C(C)=O)c1 | CSc1cccc(C(C)=NO)c1 + O | -9.8 |
| mercapto | CC(=O)c1cccc(S)c1 | CC(=NO)c1cccc(S)c1 + O | -10.0 |
| acetamido | CC(=O)Nc1cccc(C(C)=O)c1 | CC(=O)Nc1cccc(C(C)=NO)c1 + O | -9.6 |
| dimethylamino | CC(=O)c1cccc(N(C)C)c1 | CC(=NO)c1cccc(N(C)C)c1 + O | -9.4 |
| phenyl | CC(=O)c1cccc(-c2ccccc2)c1 | CC(=NO)c1cccc(-c2ccccc2)c1 + O | -10.0 |
| amino | CC(=O)c1cccc(N)c1 | CC(=NO)c1cccc(N)c1 + O | -9.7 |
| benzyl | CC(=O)c1cccc(Cc2ccccc2)c1 | CC(=NO)c1cccc(Cc2ccccc2)c1 + O | -7.5 |